Computed bond dissociation enthalpies (isolated molecules, 298.15 K, ±0.02 eV)

COC(Cc1ccc(OC)cc1)=NCSC

{"bond": "C-S", "radicals_formed": "[CH2]N=C(Cc1ccc(OC)cc1)OC + C[S]", "bond_dissociation_enthalpy_ev": 2.746}
{"bond": "C-O", "radicals_formed": "COC(Cc1ccc([O])cc1)=NCSC + methyl radical, [CH3]", "bond_dissociation_enthalpy_ev": 2.780}
{"bond": "C-O", "radicals_formed": "methyl radical, [CH3] + COc1ccc(CC([O])=NCSC)cc1", "bond_dissociation_enthalpy_ev": 3.053}
{"bond": "C-N", "radicals_formed": "COC(=[N])Cc1ccc(OC)cc1 + [CH2]SC", "bond_dissociation_enthalpy_ev": 3.182}
{"bond": "C-S", "radicals_formed": "COC(Cc1ccc(OC)cc1)=NC[S] + methyl radical, [CH3]", "bond_dissociation_enthalpy_ev": 3.206}
{"bond": "C-C", "radicals_formed": "CO[C]=NCSC + [CH2]c1ccc(OC)cc1", "bond_dissociation_enthalpy_ev": 3.590}
{"bond": "C-H", "radicals_formed": "COC(Cc1ccc(OC)cc1)=N[CH]SC + hydrogen atom, [H]", "bond_dissociation_enthalpy_ev": 3.638}
{"bond": "C-H", "radicals_formed": "COC([CH]c1ccc(OC)cc1)=NCSC + hydrogen atom, [H]", "bond_dissociation_enthalpy_ev": 3.725}
{"bond": "C-H", "radicals_formed": "[CH2]SCN=C(Cc1ccc(OC)cc1)OC + hydrogen atom, [H]", "bond_dissociation_enthalpy_ev": 4.094}
{"bond": "C-C", "radicals_formed": "[CH2]C(=NCSC)OC + COc1cc[c]cc1", "bond_dissociation_enthalpy_ev": 4.224}
{"bond": "C-H", "radicals_formed": "[CH2]Oc1ccc(CC(=NCSC)OC)cc1 + hydrogen atom, [H]", "bond_dissociation_enthalpy_ev": 4.230}
{"bond": "C-O", "radicals_formed": "methoxy radical, C[O] + COc1ccc(C[C]=NCSC)cc1", "bond_dissociation_enthalpy_ev": 4.234}
{"bond": "C-H", "radicals_formed": "[CH2]OC(Cc1ccc(OC)cc1)=NCSC + hydrogen atom, [H]", "bond_dissociation_enthalpy_ev": 4.291}
{"bond": "C-O", "radicals_formed": "COC(Cc1cc[c]cc1)=NCSC + methoxy radical, C[O]", "bond_dissociation_enthalpy_ev": 4.414}
{"bond": "C-H", "radicals_formed": "COC(Cc1[c]cc(OC)cc1)=NCSC + hydrogen atom, [H]", "bond_dissociation_enthalpy_ev": 4.875}
{"bond": "C-H", "radicals_formed": "COC(Cc1c[c]c(OC)cc1)=NCSC + hydrogen atom, [H]", "bond_dissociation_enthalpy_ev": 4.876}

COc1nc(F)sc1O

{"bond": "C-O", "radicals_formed": "methyl radical, [CH3] + [O]c1nc(F)sc1O", "bond_dissociation_enthalpy_ev": 2.129}
{"bond": "O-H", "radicals_formed": "COc1nc(F)sc1[O] + hydrogen atom, [H]", "bond_dissociation_enthalpy_ev": 2.805}
{"bond": "C-H", "radicals_formed": "[CH2]Oc1nc(F)sc1O + hydrogen atom, [H]", "bond_dissociation_enthalpy_ev": 4.255}
{"bond": "C-O", "radicals_formed": "methoxy radical, C[O] + Oc1[c]nc(F)s1", "bond_dissociation_enthalpy_ev": 4.534}
{"bond": "C-O", "radicals_formed": "COc1[c]sc(F)n1 + hydroxyl radical, [OH]", "bond_dissociation_enthalpy_ev": 4.776}
{"bond": "C-F", "radicals_formed": "COc1n[c]sc1O + fluorine atom, [F]", "bond_dissociation_enthalpy_ev": 5.287}